Calculated reaction energies (gas phase, 298.15 K, from a machine-learned potential, ±3 kJ/mol)

reaction	reaction enthalpy (kJ/mol)	Gibbs energy of reaction (kJ/mol)
C=CC1CCCCC1Cl + methane (C) -> ethylene (C=C) + CC1CCCCC1Cl	17.4	14.9
C=CC1CCCCC1Cl + bromine (BrBr) -> ClC1CCCCC1C(Br)CBr	-122.2	-70.5
C=CC1CCCCC1Cl + hydrogen ([H][H]) -> CCC1CCCCC1Cl	-127.5	-89.1
C=CC1CCCCC1Cl + water (O) -> CC(O)C1CCCCC1Cl	-53.8	-4.0
C=CC1CCCCC1F + bromine (BrBr) -> FC1CCCCC1C(Br)CBr	-121.2	-71.3
C=CC1CCCCC1F + hydrogen bromide (Br) -> CC(Br)C1CCCCC1F	-83.1	-36.9
C=CC1CCCCC1F + 1,3-butadiene (C=CC=C) -> FC1CCCCC1C1CC=CCC1	-157.2	-92.8
C=CC1CCCCC1F + water (O) -> CC(O)C1CCCCC1F	-51.4	-2.0
C=CC1CCCCC1N + 1,3-butadiene (C=CC=C) -> NC1CCCCC1C1CC=CCC1	-139.7	-74.6
C=CC1CCCCC1N + water (O) -> CC(O)C1CCCCC1N	-41.8	6.0
C=CC1CCCCC1N + hydrogen bromide (Br) -> NC1CCCCC1CCBr	-66.8	-21.3
C=CC1CCCCC1N + hydrogen chloride (Cl) -> CC(Cl)C1CCCCC1N	-68.0	-22.5
C=CC1CCCCC1N(C)C + water (O) -> CN(C)C1CCCCC1CCO	-46.8	4.3
C=CC1CCCCC1N(C)C + hydrogen ([H][H]) -> CCC1CCCCC1N(C)C	-123.6	-85.9
C=CC1CCCCC1N(C)C + chlorine (ClCl) -> C=CC1C(Cl)CCCC1N(C)C + hydrogen chloride (Cl)	-129.9	-127.4
C=CC1CCCCC1N(C)C + water (O) -> CC(O)C1CCCCC1N(C)C	-63.4	-12.1
C=CC1CCCCC1O -> C=CC1CCCCC1=O + hydrogen ([H][H])	71.5	32.7
C=CC1CCCCC1O + chlorine (ClCl) -> C=CC1CC(Cl)CCC1O + hydrogen chloride (Cl)	-133.4	-131.4
C=CC1CCCCC1O + hydrogen chloride (Cl) -> OC1CCCCC1CCCl	-55.5	-10.2
C=CC1CCCCC1O + hydrogen chloride (Cl) -> CC(Cl)C1CCCCC1O	-65.9	-20.9
C=CC1CCCCC1OC + chlorine (ClCl) -> C=CC1CCCCC1OCCl + hydrogen chloride (Cl)	-139.7	-136.6
C=CC1CCCCC1OC + water (O) -> COC1CCCCC1CCO	-40.4	8.7
C=CC1CCCCC1OC + water (O) -> COC1CCCCC1C(C)O	-57.2	-7.1
C=CC1CCCCC1OC + methane (C) -> ethylene (C=C) + COC1CCCCC1C	18.5	14.7
C=CC1CCCCC1OC(C)=O + hydrogen bromide (Br) -> CC(=O)OC1CCCCC1CCBr	-70.9	-23.9
C=CC1CCCCC1OC(C)=O + 1,3-butadiene (C=CC=C) -> CC(=O)OC1CCCCC1C1CC=CCC1	-161.2	-97.2
C=CC1CCCCC1OC(C)=O + hydrogen ([H][H]) -> CCC1CCCCC1OC(C)=O	-124.2	-88.6
C=CC1CCCCC1OC(C)=O + hydrogen chloride (Cl) -> CC(=O)OC1CCCCC1CCCl	-61.9	-15.5
C=CC1CCCCC1S(C)(=O)=O + hydrogen bromide (Br) -> CS(=O)(=O)C1CCCCC1CCBr	-71.8	-25.1
C=CC1CCCCC1S(C)(=O)=O + hydrogen bromide (Br) -> CC(Br)C1CCCCC1S(C)(=O)=O	-78.3	-31.6
C=CC1CCCCC1S(C)(=O)=O + water (O) -> CS(=O)(=O)C1CCCCC1CCO	-36.1	11.1
C=CC1CCCCC1S(C)(=O)=O + bromine (BrBr) -> CS(=O)(=O)C1CCCCC1C(Br)CBr	-112.7	-63.6